## Calculated effects of one substituent (isolated molecules, 298.15 K, ±2 kJ/mol)

### Bond dissociation enthalpy

substituent,molecule,product,bond dissociation enthalpy (kJ/mol)
carbamoyl,CN(C)c1cccc(C(N)=O)c1,CN(C)c1cc[c]c(C(N)=O)c1 + [H],468.4
acetyl,CC(=O)c1cccc(N(C)C)c1,CC(=O)c1[c]ccc(N(C)C)c1 + [H],472.6
isopropyl,CC(C)c1cccc(N(C)C)c1,CC(C)c1[c]ccc(N(C)C)c1 + [H],473.0
aminomethyl,CN(C)c1cccc(CN)c1,CN(C)c1cc[c]c(CN)c1 + [H],475.2
methoxy,COc1cccc(N(C)C)c1,COc1[c]ccc(N(C)C)c1 + [H],475.4
H,CN(C)c1ccccc1,CN(C)c1cc[c]cc1 + [H],475.8
hydroxymethyl,CN(C)c1cccc(CO)c1,CN(C)c1cc[c]c(CO)c1 + [H],476.2
mercapto,CN(C)c1cccc(S)c1,CN(C)c1cc[c]c(S)c1 + [H],477.0
hydroxy,CN(C)c1cccc(O)c1,CN(C)c1cc[c]c(O)c1 + [H],478.6
methoxycarbonyl,COC(=O)c1cccc(N(C)C)c1,COC(=O)c1[c]ccc(N(C)C)c1 + [H],480.0
trifluoromethyl,CN(C)c1cccc(C(F)(F)F)c1,CN(C)c1cc[c]c(C(F)(F)F)c1 + [H],482.0
chloro,CN(C)c1cccc(Cl)c1,CN(C)c1cc[c]c(Cl)c1 + [H],483.5
fluoro,CN(C)c1cccc(F)c1,CN(C)c1cc[c]c(F)c1 + [H],486.4

substituent,molecule,product,bond dissociation enthalpy (kJ/mol)
amino,C=CCNC(=O)OCN,[CH2]C=C + [NH]C(=O)OCN,333.3
tert-butyl,C=CCNC(=O)OCC(C)(C)C,[CH2]C=C + CC(C)(C)COC([NH])=O,338.5
ethyl,C=CCNC(=O)OCCC,[CH2]C=C + CCCOC([NH])=O,338.6
isopropyl,C=CCNC(=O)OCC(C)C,[CH2]C=C + CC(C)COC([NH])=O,338.7
methyl,C=CCNC(=O)OCC,[CH2]C=C + CCOC([NH])=O,339.1
H,C=CCNC(=O)OC,[CH2]C=C + COC([NH])=O,339.3
aminomethyl,C=CCNC(=O)OCCN,[CH2]C=C + [NH]C(=O)OCCN,339.3
cyclopropyl,C=CCNC(=O)OCC1CC1,[CH2]C=C + [NH]C(=O)OCC1CC1,339.6
bromo,C=CCNC(=O)OCBr,[CH2]C=C + [NH]C(=O)OCBr,339.7
dimethylamino,C=CCNC(=O)OCN(C)C,[CH2]C=C + CN(C)COC([NH])=O,339.8
vinyl,C=CCNC(=O)OCC=C,[CH2]C=C + C=CCOC([NH])=O,339.8
benzyl,C=CCNC(=O)OCCc1ccccc1,[CH2]C=C + [NH]C(=O)OCCc1ccccc1,340.3
chloro,C=CCNC(=O)OCCl,[CH2]C=C + [NH]C(=O)OCCl,340.7
methylthio,C=CCNC(=O)OCSC,[CH2]C=C + CSCOC([NH])=O,341.3
phenyl,C=CCNC(=O)OCc1ccccc1,[CH2]C=C + [NH]C(=O)OCc1ccccc1,342.0
ethynyl,C#CCOC(=O)NCC=C,C#CCOC([NH])=O + [CH2]C=C,342.4
methoxycarbonyl,C=CCNC(=O)OCC(=O)OC,[CH2]C=C + COC(=O)COC([NH])=O,342.7
formyl,C=CCNC(=O)OCC=O,[CH2]C=C + [NH]C(=O)OCC=O,343.1
mercapto,C=CCNC(=O)OCS,[CH2]C=C + [NH]C(=O)OCS,343.6
acetamido,C=CCNC(=O)OCNC(C)=O,[CH2]C=C + CC(=O)NCOC([NH])=O,344.6
carbamoyl,C=CCNC(=O)OCC(N)=O,[CH2]C=C + [NH]C(=O)OCC(N)=O,344.7
acetyl,C=CCNC(=O)OCC(C)=O,[CH2]C=C + CC(=O)COC([NH])=O,344.8
methoxy,C=CCNC(=O)OCOC,[CH2]C=C + COCOC([NH])=O,344.9
hydroxymethyl,C=CCNC(=O)OCCO,[CH2]C=C + [NH]C(=O)OCCO,345.1
carboxy,C=CCNC(=O)OCC(=O)O,[CH2]C=C + [NH]C(=O)OCC(=O)O,345.7
acetoxy,C=CCNC(=O)OCOC(C)=O,[CH2]C=C + CC(=O)OCOC([NH])=O,345.9
hydroxy,C=CCNC(=O)OCO,[CH2]C=C + [NH]C(=O)OCO,346.1
trifluoromethyl,C=CCNC(=O)OCC(F)(F)F,[CH2]C=C + [NH]C(=O)OCC(F)(F)F,346.5
fluoro,C=CCNC(=O)OCF,[CH2]C=C + [NH]C(=O)OCF,346.5
cyano,C=CCNC(=O)OCC#N,[CH2]C=C + N#CCOC([NH])=O,347.0
methylsulfonyl,C=CCNC(=O)OCS(C)(=O)=O,[CH2]C=C + CS(=O)(=O)COC([NH])=O,348.5
nitro,C=CCNC(=O)OC[N+](=O)[O-],[CH2]C=C + [NH]C(=O)OC[N+](=O)[O-],352.3

### Proton affinity

substituent,molecule,product,proton affinity (kJ/mol)
cyano,COc1cnc(C#N)nc1,COc1cnc(C#N)[nH+]c1,850.9
nitro,COc1cnc([N+](=O)[O-])nc1,COc1cnc([N+](=O)[O-])[nH+]c1,859.0
fluoro,COc1cnc(F)nc1,COc1cnc(F)[nH+]c1,866.1
trifluoromethyl,COc1cnc(C(F)(F)F)nc1,COc1cnc(C(F)(F)F)[nH+]c1,870.0
chloro,COc1cnc(Cl)nc1,COc1cnc(Cl)[nH+]c1,884.4
bromo,COc1cnc(Br)nc1,COc1cnc(Br)[nH+]c1,888.7
methylsulfonyl,COc1cnc(S(C)(=O)=O)nc1,COc1cnc(S(C)(=O)=O)[nH+]c1,894.6
H,COc1cncnc1,COc1cnc[nH+]c1,904.2
carboxy,COc1cnc(C(=O)O)nc1,COc1cnc(C(=O)O)[nH+]c1,904.4
mercapto,COc1cnc(S)nc1,COc1cnc(S)[nH+]c1,905.4
formyl,COc1cnc(C=O)nc1,COc1cnc(C=O)[nH+]c1,906.4
ethynyl,C#Cc1ncc(OC)cn1,C#Cc1ncc(OC)c[nH+]1,909.3
hydroxy,COc1cnc(O)nc1,COc1cnc(O)[nH+]c1,912.6
acetoxy,COc1cnc(OC(C)=O)nc1,COc1cnc(OC(C)=O)[nH+]c1,923.9
methyl,COc1cnc(C)nc1,COc1cnc(C)[nH+]c1,925.0
methylthio,COc1cnc(SC)nc1,COc1cnc(SC)[nH+]c1,925.0
vinyl,C=Cc1ncc(OC)cn1,C=Cc1ncc(OC)c[nH+]1,925.7
methoxycarbonyl,COC(=O)c1ncc(OC)cn1,COC(=O)c1ncc(OC)c[nH+]1,928.5
ethyl,CCc1ncc(OC)cn1,CCc1ncc(OC)c[nH+]1,929.0
acetyl,COc1cnc(C(C)=O)nc1,COc1cnc(C(C)=O)[nH+]c1,929.3
amino,COc1cnc(N)nc1,COc1cnc(N)[nH+]c1,929.8
methoxy,COc1cnc(OC)nc1,COc1cnc(OC)[nH+]c1,930.8
phenyl,COc1cnc(-c2ccccc2)nc1,COc1cnc(-c2ccccc2)[nH+]c1,931.8
isopropyl,COc1cnc(C(C)C)nc1,COc1cnc(C(C)C)[nH+]c1,934.1
hydroxymethyl,COc1cnc(CO)nc1,COc1cnc(CO)[nH+]c1,934.3
carbamoyl,COc1cnc(C(N)=O)nc1,COc1cnc(C(N)=O)[nH+]c1,934.6
tert-butyl,COc1cnc(C(C)(C)C)nc1,COc1cnc(C(C)(C)C)[nH+]c1,942.8
benzyl,COc1cnc(Cc2ccccc2)nc1,COc1cnc(Cc2ccccc2)[nH+]c1,949.5
dimethylamino,COc1cnc(N(C)C)nc1,COc1cnc(N(C)C)[nH+]c1,958.6
aminomethyl,COc1cnc(CN)nc1,COc1cnc(CN)[nH+]c1,960.6